Bond dissociation enthalpy by substituent (computed, gas phase, 298.15 K, from a machine-learned potential, ±3 kJ/mol)

substituent: molecule | product | bond dissociation enthalpy (kJ/mol)
allyl: C=CCCC(O)(OC)c1ccc(OC)cc1 | [CH2]OC(O)(CCC=C)c1ccc(OC)cc1 + [H] | 406
amino: COc1ccc(C(O)(CN)OC)cc1 | [CH2]OC(O)(CN)c1ccc(OC)cc1 + [H] | 407
H: COc1ccc(C(C)(O)OC)cc1 | [CH2]OC(C)(O)c1ccc(OC)cc1 + [H] | 407
carboxymethyl: COc1ccc(C(O)(CCC(=O)O)OC)cc1 | [CH2]OC(O)(CCC(=O)O)c1ccc(OC)cc1 + [H] | 407
cyano: COc1ccc(C(O)(CC#N)OC)cc1 | [CH2]OC(O)(CC#N)c1ccc(OC)cc1 + [H] | 410

benzyl: C=Cc1cccc(OCCc2ccccc2)c1 | C=Cc1[c]ccc(OCCc2ccccc2)c1 + [H] | 473
methoxy: C=Cc1cccc(OCOC)c1 | C=Cc1[c]ccc(OCOC)c1 + [H] | 474
mercapto: C=Cc1cccc(OCS)c1 | C=Cc1[c]ccc(OCS)c1 + [H] | 474
amino: C=Cc1cccc(OCN)c1 | C=Cc1[c]ccc(OCN)c1 + [H] | 477
nitro: C=Cc1cccc(OC[N+](=O)[O-])c1 | C=Cc1[c]ccc(OC[N+](=O)[O-])c1 + [H] | 477

propynyl: CC#CCOC(=S)CCC#N | CC#CC[O] + N#CCC[C]=S | 401
dihydroxyboryl: N#CCCC(=S)OCB(O)O | N#CCC[C]=S + [O]CB(O)O | 402
amino: N#CCCC(=S)OCN | N#CCC[C]=S + NC[O] | 403
H: COC(=S)CCC#N | C[O] + N#CCC[C]=S | 404
benzyl: N#CCCC(=S)OCCc1ccccc1 | N#CCC[C]=S + [O]CCc1ccccc1 | 407